Conformers of C=C[C@@H](N)S/C=C\C#CC, computed (gas phase, atoms numbered as in the SMILES, hydrogens last, ±0.004 eV)

conformer	shape	energy above the lowest (eV)
1	C1-C2-C3-N4 1°; C2-C3-N4-H15 63°; C2-C3-S5-C6 -61°; C3-S5-C6-C7 -166°	0.000
2	C1-C2-C3-N4 5°; C2-C3-N4-H15 -178°; C2-C3-S5-C6 166°; C3-S5-C6-C7 164°	0.020
3	C1-C2-C3-N4 -8°; C2-C3-N4-H15 178°; C2-C3-S5-C6 -63°; C3-S5-C6-C7 178°	0.024
4	C1-C2-C3-N4 126°; C2-C3-N4-H15 57°; C2-C3-S5-C6 63°; C3-S5-C6-C7 171°	0.040
5	C1-C2-C3-N4 -5°; C2-C3-N4-H15 -58°; C2-C3-S5-C6 169°; C3-S5-C6-C7 -173°	0.057